Bond lengths and angles (calculated, gas phase, atoms numbered as in the SMILES, hydrogens last)

C#C[C@H]1CN[C@@]2(C(C)=O)C[C@@H](C#C)[C@H](C)C[C@]12[N+](=O)[O-]

bond: length (Å)
- C1#C2: 1.205
- C2-C3: 1.455
- C3-C4: 1.564
- C4-N5: 1.480
- N5-C6: 1.462
- C6-C7: 1.556
- C7-C8: 1.509
- C7=O9: 1.211
- C6-C10: 1.519
- C10-C11: 1.544
- C11-C12: 1.463
- C12#C13: 1.206
- C11-C14: 1.546
- C14-C15: 1.522
- C14-C16: 1.538
- C16-C17: 1.514
- C17-N18: 1.547
- N18=O19: 1.226
- N18-O20: 1.216
- C17-C3: 1.542
- C17-C6: 1.544

angle: value (degrees)
- C1-C2-C3: 178.8
- C2-C3-C4: 114.0
- C2-C3-C17: 115.3
- C4-C3-C17: 103.4
- C3-C4-N5: 108.3
- C4-N5-C6: 105.6
- N5-C6-C7: 101.5
- N5-C6-C10: 117.8
- N5-C6-C17: 106.4
- C7-C6-C10: 108.8
- C7-C6-C17: 112.7
- C10-C6-C17: 109.5
- C6-C7-C8: 115.3
- C6-C7-O9: 123.7

O=C(N[C@H]1CCCS1)[C@@H](O[C@H]1COCCCS1)c1ccccn1

bond: length (Å)
- O1=C2: 1.220
- C2-N3: 1.346
- N3-C4: 1.440
- C4-C5: 1.528
- C5-C6: 1.519
- C6-C7: 1.525
- C7-S8: 1.821
- C2-C9: 1.530
- C9-O10: 1.409
- O10-C11: 1.418
- C11-C12: 1.540
- C12-O13: 1.402
- O13-C14: 1.419
- C14-C15: 1.518
- C15-C16: 1.522
- C16-S17: 1.808
- C9-C18: 1.518
- C18:C19: 1.393
- C19:C20: 1.385
- C20:C21: 1.390
- C21:C22: 1.388
- C22:N23: 1.337
- S8-C4: 1.831
- S17-C11: 1.799
- N23:C18: 1.332

angle: value (degrees)
- O1-C2-N3: 124.9
- O1-C2-C9: 120.1
- N3-C2-C9: 115.0
- C2-N3-C4: 121.8
- N3-C4-C5: 113.9
- N3-C4-S8: 110.0
- C5-C4-S8: 106.1
- C4-C5-C6: 106.8
- C5-C6-C7: 105.7
- C6-C7-S8: 105.5
- C7-S8-C4: 94.2
- C2-C9-O10: 109.7
- C2-C9-C18: 107.5
- O10-C9-C18: 112.5

O=C(N[C@H]1CCCS1)[C@@H](O[C@@H]1COCCCS1)c1ccccn1

bond: length (Å)
- O1=C2: 1.220
- C2-N3: 1.347
- N3-C4: 1.453
- C4-C5: 1.527
- C5-C6: 1.521
- C6-C7: 1.523
- C7-S8: 1.827
- C2-C9: 1.523
- C9-O10: 1.430
- O10-C11: 1.408
- C11-C12: 1.518
- C12-O13: 1.409
- O13-C14: 1.422
- C14-C15: 1.522
- C15-C16: 1.526
- C16-S17: 1.811
- C9-C18: 1.508
- C18:C19: 1.394
- C19:C20: 1.385
- C20:C21: 1.390
- C21:C22: 1.387
- C22:N23: 1.337
- S8-C4: 1.817
- S17-C11: 1.828
- N23:C18: 1.336

angle: value (degrees)
- O1-C2-N3: 123.9
- O1-C2-C9: 120.5
- N3-C2-C9: 115.7
- C2-N3-C4: 120.6
- N3-C4-C5: 112.2
- N3-C4-S8: 109.5
- C5-C4-S8: 105.8
- C4-C5-C6: 106.2
- C5-C6-C7: 105.7
- C6-C7-S8: 105.8
- C7-S8-C4: 94.3
- C2-C9-O10: 109.4
- C2-C9-C18: 112.1
- O10-C9-C18: 109.9

C[C@H]1C[C@H](NO)N(C)C[C@H]1B(O)O

bond: length (Å)
- C1-C2: 1.528
- C2-C3: 1.525
- C3-C4: 1.524
- C4-N5: 1.466
- N5-O6: 1.438
- C4-N7: 1.453
- N7-C8: 1.458
- N7-C9: 1.463
- C9-C10: 1.521
- C10-B11: 1.579
- B11-O12: 1.361
- B11-O13: 1.369
- C10-C2: 1.538

angle: value (degrees)
- C1-C2-C3: 112.0
- C1-C2-C10: 113.1
- C3-C2-C10: 108.2
- C2-C3-C4: 113.3
- C3-C4-N5: 111.6
- C3-C4-N7: 110.9
- N5-C4-N7: 106.5
- C4-N5-O6: 107.3
- C4-N7-C8: 111.5
- C4-N7-C9: 111.4
- C8-N7-C9: 108.5
- N7-C9-C10: 112.9
- C9-C10-B11: 112.7
- C9-C10-C2: 110.4

C[C@H]1C[C@@H](NO)N(C)C[C@@H]1B(O)O

bond: length (Å)
- C1-C2: 1.522
- C2-C3: 1.521
- C3-C4: 1.521
- C4-N5: 1.466
- N5-O6: 1.437
- C4-N7: 1.453
- N7-C8: 1.459
- N7-C9: 1.463
- C9-C10: 1.524
- C10-B11: 1.578
- B11-O12: 1.362
- B11-O13: 1.368
- C10-C2: 1.537

angle: value (degrees)
- C1-C2-C3: 110.9
- C1-C2-C10: 112.4
- C3-C2-C10: 108.6
- C2-C3-C4: 112.9
- C3-C4-N5: 112.2
- C3-C4-N7: 110.8
- N5-C4-N7: 106.7
- C4-N5-O6: 107.3
- C4-N7-C8: 111.5
- C4-N7-C9: 110.9
- C8-N7-C9: 108.4
- N7-C9-C10: 113.2
- C9-C10-B11: 111.1
- C9-C10-C2: 108.8

FC(F)(F)[C@H]1CCC[C@@H]2CCC[C@]21SCc1ccccn1

bond: length (Å)
- F1-C2: 1.340
- C2-F3: 1.342
- C2-F4: 1.344
- C2-C5: 1.520
- C5-C6: 1.539
- C6-C7: 1.529
- C7-C8: 1.529
- C8-C9: 1.516
- C9-C10: 1.528
- C10-C11: 1.550
- C11-C12: 1.543
- C12-C13: 1.536
- C13-S14: 1.854
- S14-C15: 1.814
- C15-C16: 1.499
- C16:C17: 1.396
- C17:C18: 1.384
- C18:C19: 1.392
- C19:C20: 1.387
- C20:N21: 1.338
- C13-C5: 1.541
- N21:C16: 1.335
- C13-C9: 1.545

angle: value (degrees)
- F1-C2-F3: 106.2
- F1-C2-F4: 106.6
- F1-C2-C5: 111.8
- F3-C2-F4: 106.3
- F3-C2-C5: 110.6
- F4-C2-C5: 114.8
- C2-C5-C6: 112.0
- C2-C5-C13: 114.8
- C6-C5-C13: 110.2
- C5-C6-C7: 114.5
- C6-C7-C8: 111.9
- C7-C8-C9: 109.0
- C8-C9-C10: 119.1
- C8-C9-C13: 114.2